**Conformers of C1NC[C@@H]2CSCC[C@H]2N1, computed (gas phase, atoms numbered as in the SMILES, hydrogens last, from a machine-learned potential, ±0.1 kcal/mol)**

conformer	shape	ΔE (kcal/mol)
1	C5 on C4 equatorial; C8 on C9 equatorial; C3 on C4 equatorial; N10 on C9 equatorial	0.00
2	C5 on C4 equatorial; C8 on C9 equatorial; C3 on C4 equatorial; N10 on C9 equatorial	2.62
3	differs in other angles	5.55
4	differs in other angles	5.70
5	differs in other angles	7.25